Conformers (calculated, isolated molecules, atoms numbered as in the SMILES, hydrogens last, ±0.4 kJ/mol)

**C[C@H]1[C@H](Cl)CCC[C@@]1(/C=N\O)[Si](C)(C)CS(N)(=O)=O**

conformer: shape, energy above the lowest (kJ/mol)
1: C7-C8-C9-N10 175°; C9-N10-O11-H32 178°; C7-C8-Si12-C13 148°; C8-Si12-C15-S16 74°; Si12-C15-S16-N17 -175°; C1 on C2 axial; Cl4 on C3 axial; C9 on C8 axial; Si12 on C8 equatorial, 0.00
2: C7-C8-C9-N10 178°; C9-N10-O11-H32 178°; C7-C8-Si12-C13 -85°; C8-Si12-C15-S16 -149°; Si12-C15-S16-N17 71°; C1 on C2 axial; Cl4 on C3 axial; C9 on C8 axial; Si12 on C8 equatorial, 2.29
3: C7-C8-C9-N10 -178°; C9-N10-O11-H32 176°; C7-C8-Si12-C13 161°; C8-Si12-C15-S16 158°; Si12-C15-S16-N17 168°; C1 on C2 axial; Cl4 on C3 axial; C9 on C8 axial; Si12 on C8 equatorial, 5.11
4: C7-C8-C9-N10 28°; C9-N10-O11-H32 -177°; C7-C8-Si12-C13 169°; C8-Si12-C15-S16 -161°; Si12-C15-S16-N17 76°; C1 on C2 axial; Cl4 on C3 axial; C9 on C8 axial; Si12 on C8 equatorial, 5.57
5: C7-C8-C9-N10 28°; C9-N10-O11-H32 -178°; C7-C8-Si12-C13 162°; C8-Si12-C15-S16 -111°; Si12-C15-S16-N17 51°; C1 on C2 axial; Cl4 on C3 axial; C9 on C8 axial; Si12 on C8 equatorial, 7.20

**CNCCc1ccccc1**

1: C1-N2-C3-C4 176°; N2-C3-C4-C5 -63°; C3-C4-C5-C6 -79°, 0.00
2: C1-N2-C3-C4 178°; N2-C3-C4-C5 178°; C3-C4-C5-C6 -87°, 4.02
3: C1-N2-C3-C4 63°; N2-C3-C4-C5 58°; C3-C4-C5-C6 -104°, 4.13
4: C1-N2-C3-C4 65°; N2-C3-C4-C5 179°; C3-C4-C5-C6 -88°, 7.95
5: C1-N2-C3-C4 -178°; N2-C3-C4-C5 73°; C3-C4-C5-C6 -78°, 8.04

**CCc1ncccc1/C=N\O**

1: C1-C2-C3-N4 -101°; C7-C8-C9-N10 33°; C9-N10-O11-H21 177°, 0.00
2: C1-C2-C3-N4 -87°; C7-C8-C9-N10 -32°; C9-N10-O11-H21 -176°, 0.08
3: C1-C2-C3-N4 -8°; C7-C8-C9-N10 32°; C9-N10-O11-H21 177°, 2.16

**S[C@H]1C=C(Cc2ccccc2)C1**

1: H13-S1-C2-C3 -47°; C3-C4-C5-C6 121°; C4-C5-C6-C7 106°, 0.00
2: H13-S1-C2-C3 -49°; C3-C4-C5-C6 117°; C4-C5-C6-C7 100°, 0.06
3: H13-S1-C2-C3 -47°; C3-C4-C5-C6 -119°; C4-C5-C6-C7 76°, 0.49
4: H13-S1-C2-C3 -180°; C3-C4-C5-C6 1°; C4-C5-C6-C7 -91°, 1.50
5: H13-S1-C2-C3 75°; C3-C4-C5-C6 -124°; C4-C5-C6-C7 -99°, 3.64